Electron affinities of radicals, computed (gas phase, 298.15 K, ±0.5 kcal/mol):

radical: anion; electron affinity (kcal/mol)
- CC(C)(C)[C](N)C(=O)OCCN: CC(C)(C)[C-](N)C(=O)OCCN; 25.6
- CC(C)(C)C([NH])C(=O)OCCN: CC(C)(C)C([NH-])C(=O)OCCN; 37.2
- CC(C)(C)C(N)C(=O)OCC[NH]: CC(C)(C)C(N)C(=O)OCC[NH-]; 28.5